# Electron affinities of radicals, calculated (gas phase, 298.15 K, ±2 kJ/mol)

radical: anion | electron affinity (kJ/mol)
- CSC1CC[C](C(C)=O)CC1: CSC1CC[C-](C(C)=O)CC1 | 161
- [CH2]C(=O)C1CCC(SC)CC1: [CH2-]C(=O)C1CCC(SC)CC1 | 197